Bond lengths and angles of CN(C)CC(=O)/C=C\CF, computed (isolated molecules, atoms numbered as in the SMILES, hydrogens last)

| bond | length (Å) |
| --- | --- |
| C1-N2 | 1.452 |
| N2-C3 | 1.454 |
| N2-C4 | 1.449 |
| C4-C5 | 1.518 |
| C5=O6 | 1.219 |
| C5-C7 | 1.475 |
| C7=C8 | 1.340 |
| C8-C9 | 1.493 |
| C9-F10 | 1.391 |

| angle | value (degrees) |
| --- | --- |
| C1-N2-C3 | 110.3 |
| C1-N2-C4 | 110.4 |
| C3-N2-C4 | 110.3 |
| N2-C4-C5 | 113.0 |
| C4-C5-O6 | 120.4 |
| C4-C5-C7 | 117.6 |
| O6-C5-C7 | 121.9 |
| C5-C7-C8 | 122.0 |
| C7-C8-C9 | 126.5 |
| C8-C9-F10 | 108.3 |